Relaxed molecules, computed positions (Å). Atoms in the order of the SMILES, hydrogens last

CC(=O)C[C@@H](C=O)C(C)=O:

| atom | x (Å) | y (Å) | z (Å) |
| --- | --- | --- | --- |
| C1 | -2.947 | -0.828 | 0.119 |
| C2 | -1.450 | -0.795 | -0.005 |
| O3 | -0.754 | -1.743 | 0.286 |
| C4 | -0.840 | 0.501 | -0.497 |
| C5 | 0.677 | 0.407 | -0.571 |
| C6 | 1.247 | 1.718 | -1.071 |
| O7 | 1.957 | 1.817 | -2.040 |
| C8 | 1.254 | 0.175 | 0.826 |
| C9 | 2.405 | -0.779 | 0.925 |
| O10 | 0.809 | 0.787 | 1.770 |
| H11 | -3.277 | -1.828 | 0.380 |
| H12 | -3.256 | -0.127 | 0.895 |
| H13 | -3.415 | -0.507 | -0.812 |
| H14 | -1.268 | 0.743 | -1.473 |
| H15 | -1.136 | 1.298 | 0.189 |
| H16 | 0.993 | -0.382 | -1.250 |
| H17 | 0.971 | 2.602 | -0.469 |
| H18 | 3.168 | -0.518 | 0.191 |
| H19 | 2.042 | -1.777 | 0.681 |
| H20 | 2.821 | -0.764 | 1.927 |

CC(=O)NOC(=O)CC(=O)O:

| atom | x (Å) | y (Å) | z (Å) |
| --- | --- | --- | --- |
| C1 | 2.822 | -0.244 | 1.292 |
| C2 | 1.505 | 0.199 | 0.731 |
| O3 | 1.384 | 0.803 | -0.314 |
| N4 | 0.423 | -0.069 | 1.548 |
| O5 | -0.805 | 0.191 | 0.946 |
| C6 | -1.113 | -0.715 | -0.053 |
| O7 | -0.496 | -1.724 | -0.220 |
| C8 | -2.272 | -0.201 | -0.842 |
| C9 | -1.936 | 0.822 | -1.936 |
| O10 | -2.763 | 1.065 | -2.769 |
| O11 | -0.759 | 1.436 | -1.923 |
| H12 | 3.335 | -0.832 | 0.535 |
| H13 | 3.419 | 0.640 | 1.503 |
| H14 | 2.714 | -0.826 | 2.204 |
| H15 | 0.424 | -0.963 | 2.021 |
| H16 | -2.977 | 0.292 | -0.173 |
| H17 | -2.767 | -1.033 | -1.329 |
| H18 | -0.136 | 1.160 | -1.223 |